Computed bond dissociation enthalpies (isolated molecules, 298.15 K, some bonds left out, machine-learned potential, ±0.02 eV)

COC(=O)c1cccnc1CO:

bond: radicals formed | bond dissociation enthalpy (eV)
C-H: COC(=O)c1cccnc1[CH]O + [H] | 3.391
C-O: [CH2]c1ncccc1C(=O)OC + [OH] | 3.699
C-O: [CH3] + [O]C(=O)c1cccnc1CO | 3.828
C-C: COC(=O)c1[c]nccc1 + [CH2]O | 4.220
C-H: [CH2]OC(=O)c1cccnc1CO + [H] | 4.312
C-O: C[O] + O=[C]c1cccnc1CO | 4.342
C-C: CO[C]=O + OCc1[c]cccn1 | 4.612
C-H: COC(=O)c1cc[c]nc1CO + [H] | 4.690
O-H: COC(=O)c1cccnc1C[O] + [H] | 4.708
C-H: COC(=O)c1[c]ccnc1CO + [H] | 4.908
C-H: COC(=O)c1c[c]cnc1CO + [H] | 4.956

COC(=O)c1cccnc1Cc1ccccc1:

C-H: COC(=O)c1cccnc1[CH]c1ccccc1 + [H] | 3.630
C-C: COC(=O)c1[c]nccc1 + [CH2]c1ccccc1 | 3.761
C-O: [CH3] + [O]C(=O)c1cccnc1Cc1ccccc1 | 3.786
C-C: [CH2]c1ncccc1C(=O)OC + [c]1ccccc1 | 4.006
C-O: C[O] + O=[C]c1cccnc1Cc1ccccc1 | 4.306
C-H: [CH2]OC(=O)c1cccnc1Cc1ccccc1 + [H] | 4.314
C-C: CO[C]=O + [c]1cccnc1Cc1ccccc1 | 4.594
C-H: COC(=O)c1cc[c]nc1Cc1ccccc1 + [H] | 4.650
C-H: COC(=O)c1cccnc1Cc1c[c]ccc1 + [H] | 4.871
C-H: COC(=O)c1cccnc1Cc1cc[c]cc1 + [H] | 4.890
C-H: COC(=O)c1[c]ccnc1Cc1ccccc1 + [H] | 4.891
C-H: COC(=O)c1cccnc1Cc1[c]cccc1 + [H] | 4.900
C-H: COC(=O)c1c[c]cnc1Cc1ccccc1 + [H] | 4.930

COC(=O)c1cccnc1Cl:

C-O: [CH3] + [O]C(=O)c1cccnc1Cl | 3.748
C-Cl: COC(=O)c1[c]nccc1 + [Cl] | 3.836
C-O: C[O] + O=[C]c1cccnc1Cl | 4.258
C-H: [CH2]OC(=O)c1cccnc1Cl + [H] | 4.317
C-C: CO[C]=O + Clc1[c]cccn1 | 4.495
C-H: COC(=O)c1cc[c]nc1Cl + [H] | 4.697
C-H: COC(=O)c1[c]ccnc1Cl + [H] | 4.923
C-H: COC(=O)c1c[c]cnc1Cl + [H] | 4.966

COC(=O)c1cccnc1F:

C-O: [CH3] + [O]C(=O)c1cccnc1F | 3.825
C-H: [CH2]OC(=O)c1cccnc1F + [H] | 4.317
C-O: C[O] + O=[C]c1cccnc1F | 4.338
C-C: CO[C]=O + Fc1[c]cccn1 | 4.590
C-H: COC(=O)c1cc[c]nc1F + [H] | 4.715
C-H: COC(=O)c1[c]ccnc1F + [H] | 4.972
C-H: COC(=O)c1c[c]cnc1F + [H] | 4.987
C-F: COC(=O)c1[c]nccc1 + [F] | 5.362

COC(=O)c1cccnc1NC(C)=O:

C-C: COC(=O)c1cccnc1N[C]=O + [CH3] | 3.796
C-O: [CH3] + CC(=O)Nc1ncccc1C([O])=O | 3.900
C-N: COC(=O)c1cccnc1[NH] + C[C]=O | 3.908
C-H: [CH2]C(=O)Nc1ncccc1C(=O)OC + [H] | 4.246
C-H: [CH2]OC(=O)c1cccnc1NC(C)=O + [H] | 4.320
C-O: C[O] + CC(=O)Nc1ncccc1[C]=O | 4.368
N-H: COC(=O)c1cccnc1[N]C(C)=O + [H] | 4.608
C-C: CO[C]=O + CC(=O)Nc1[c]cccn1 | 4.613
C-H: COC(=O)c1cc[c]nc1NC(C)=O + [H] | 4.640
C-N: COC(=O)c1[c]nccc1 + CC([NH])=O | 4.750
C-H: COC(=O)c1[c]ccnc1NC(C)=O + [H] | 4.897
C-H: COC(=O)c1c[c]cnc1NC(C)=O + [H] | 4.983

COC(=O)c1cccnc1OC:

C-O: COC(=O)c1cccnc1[O] + [CH3] | 3.239
C-O: [CH3] + COc1ncccc1C([O])=O | 3.723
C-O: C[O] + COc1ncccc1[C]=O | 4.264
C-H: [CH2]Oc1ncccc1C(=O)OC + [H] | 4.281
C-H: [CH2]OC(=O)c1cccnc1OC + [H] | 4.300
C-O: COC(=O)c1[c]nccc1 + C[O] | 4.410
C-C: CO[C]=O + COc1[c]cccn1 | 4.570
C-H: COC(=O)c1cc[c]nc1OC + [H] | 4.672
C-H: COC(=O)c1[c]ccnc1OC + [H] | 4.929
C-H: COC(=O)c1c[c]cnc1OC + [H] | 4.984

COC(=O)c1cccnc1OC(C)=O:

C-O: COC(=O)c1cccnc1[O] + C[C]=O | 3.635
C-O: [CH3] + CC(=O)Oc1ncccc1C([O])=O | 3.821
C-C: COC(=O)c1cccnc1O[C]=O + [CH3] | 4.123
C-O: COC(=O)c1[c]nccc1 + CC([O])=O | 4.244
C-H: [CH2]C(=O)Oc1ncccc1C(=O)OC + [H] | 4.306
C-H: [CH2]OC(=O)c1cccnc1OC(C)=O + [H] | 4.320
C-O: C[O] + CC(=O)Oc1ncccc1[C]=O | 4.342
C-C: CO[C]=O + CC(=O)Oc1[c]cccn1 | 4.645
C-H: COC(=O)c1cc[c]nc1OC(C)=O + [H] | 4.693
C-H: COC(=O)c1[c]ccnc1OC(C)=O + [H] | 4.918
C-H: COC(=O)c1c[c]cnc1OC(C)=O + [H] | 4.965

COC(=O)c1cccnc1S:

C-S: COC(=O)c1[c]nccc1 + [SH] | 3.670
S-H: COC(=O)c1cccnc1[S] + [H] | 3.753
C-O: [CH3] + [O]C(=O)c1cccnc1S | 3.817
C-O: C[O] + O=[C]c1cccnc1S | 4.341
C-C: CO[C]=O + Sc1[c]cccn1 | 4.630
C-H: COC(=O)c1cc[c]nc1S + [H] | 4.662
C-H: COC(=O)c1[c]ccnc1S + [H] | 4.900
C-H: COC(=O)c1c[c]cnc1S + [H] | 4.959